Computed forces (eV/Å, ±0.009) and positions (Å), distorted molecules. Atoms in the order of the SMILES, hydrogens last

# Cc1ccc(/C=C/C=C/C(=O)O)cc1

Energy above the relaxed shape: 2.462 eV

atom  Fx (eV/Å)  Fy (eV/Å)  Fz (eV/Å)  x (Å)   y (Å)   z (Å)
C1    0.008      0.015      -0.011     -2.066  1.721   4.322
C2    -0.031     -0.077     -0.027     -1.360  1.333   3.054
C3    -0.004     -0.111     -0.092     -0.361  2.143   2.516
C4    0.386      0.071      -0.443     0.301   1.779   1.353
C5    -3.145     -0.733     3.281      -0.012  0.593   0.682
C6    8.161      9.866      -0.479     0.474   0.061   -0.462
C7    -2.202     -6.535     -3.845     0.502   -0.784  -1.358
C8    0.226      0.321      0.045      1.274   -0.978  -2.560
C9    -0.126     0.078      0.216      1.097   -1.999  -3.416
C10   0.120      0.056      -0.090     1.925   -2.097  -4.626
O11   -0.057     -0.047     0.030      2.798   -1.332  -4.956
O12   -0.027     0.009      0.048      1.593   -3.178  -5.367
C13   -0.665     0.343      1.209      -1.014  -0.221  1.223
C14   -0.135     -0.139     0.056      -1.672  0.147   2.387
H15   0.004      -0.008     0.003      -2.346  2.774   4.306
H16   0.006      -0.002     -0.002     -1.421  1.565   5.188
H17   -0.009     -0.006     0.000      -2.967  1.129   4.466
H18   0.020      -0.027     -0.040     -0.103  3.072   3.010
H19   0.020      -0.042     -0.063     1.072   2.423   0.949
H20   -2.329     -2.082     0.892      1.482   0.977   -0.829
H21   -0.233     -1.040     -0.764     -0.264  -1.518  -1.135
H22   0.012      0.072      0.057      2.043   -0.250  -2.793
H23   0.001      -0.003     0.005      0.349   -2.762  -3.256
H24   0.014      0.004      -0.010     2.177   -3.163  -6.135
H25   0.017      0.012      -0.020     -1.285  -1.147  0.735
H26   -0.033     0.004      0.043      -2.445  -0.497  2.786

# C=C[C@H](O/C=C/B(O)O)C(=O)OC

Energy above the relaxed shape: 1.240 eV

atom  Fx (eV/Å)  Fy (eV/Å)  Fz (eV/Å)  x (Å)   y (Å)   z (Å)
C1    -0.011     -0.021     -0.020     1.398   -2.556  2.177
C2    -0.013     0.028      0.000      1.210   -1.245  2.073
C3    0.049      0.143      0.089      0.382   -0.591  1.005
O4    -0.120     0.507      -0.042     -0.224  -1.574  0.208
C5    1.345      -6.515     0.064      -1.186  -1.155  -0.643
C6    2.466      9.484      3.988      -1.727  -0.075  -0.952
B7    -2.241     -0.401     -2.166     -2.773  0.327   -1.867
O8    0.327      -0.121     0.284      -3.283  1.568   -2.149
O9    -0.599     0.037      -0.558     -3.311  -0.736  -2.532
C10   -0.030     0.037      0.066      1.292   0.303   0.164
O11   -0.012     -0.019     -0.041     1.794   -0.001  -0.879
O12   0.027      -0.004     -0.003     1.483   1.473   0.793
C13   -0.023     -0.014     0.011      2.403   2.353   0.132
H14   0.007      -0.010     0.012      2.010   -2.957  2.970
H15   0.001      0.005      0.001      0.945   -3.245  1.481
H16   -0.002     -0.003     -0.008     1.668   -0.556  2.771
H17   0.034      0.013      0.000      -0.378  0.044   1.472
H18   0.271      -0.643     0.130      -1.592  -1.995  -1.188
H19   -1.469     -2.469     -1.778     -1.210  0.922   -0.297
H20   0.019      0.044      0.025      -2.863  2.271   -1.654
H21   -0.038     -0.081     -0.047     -3.998  -0.456  -3.141
H22   -0.002     0.007      0.002      2.052   2.576   -0.872
H23   0.004      -0.003     -0.006     2.436   3.250   0.740
H24   0.008      0.001      -0.002     3.384   1.890   0.072